Enthalpies of isomers of C9H17PS (calculated, isolated molecules, 298.15 K, from a machine-learned potential, ±0.009 eV)

isomer	enthalpy above the lowest of these (eV)
C=C[C@H](S)C[C@@H](C=C)P(C)C	0.019
C=C[C@H](S)C[C@H](C=C)P(C)C	0.000